## Calculated conformers of CS/C=C/CCF (isolated molecules, atoms numbered as in the SMILES, hydrogens last, from a machine-learned potential, ±0.1 kcal/mol)

conformer	shape	relative energy (kcal/mol)
1	C1-S2-C3-C4 -146°; C3-C4-C5-C6 -119°; C4-C5-C6-F7 -176°	0.00
2	C1-S2-C3-C4 142°; C3-C4-C5-C6 -118°; C4-C5-C6-F7 -63°	0.07
3	C1-S2-C3-C4 -144°; C3-C4-C5-C6 5°; C4-C5-C6-F7 -66°	0.51
4	C1-S2-C3-C4 -70°; C3-C4-C5-C6 -118°; C4-C5-C6-F7 -62°	2.16